A relaxed molecule, calculated positions (bohr). Atoms in the order of the SMILES, hydrogens last

**SCOCc1ccncc1**

atom,x (bohr),y (bohr),z (bohr)
S1,-4.935,-3.978,0.820
C2,-3.742,-1.644,-1.396
O3,-3.713,0.847,-0.492
C4,-1.961,1.264,1.492
C5,0.745,0.985,0.649
C6,1.579,2.042,-1.612
C7,4.094,1.754,-2.297
N8,5.802,0.517,-0.902
C9,4.985,-0.484,1.260
C10,2.500,-0.312,2.105
H11,-7.327,-3.161,0.792
H12,-4.919,-1.632,-3.073
H13,-1.849,-2.301,-1.891
H14,-2.309,3.194,2.117
H15,-2.344,-0.013,3.067
H16,0.282,3.053,-2.825
H17,4.782,2.555,-4.048
H18,6.380,-1.490,2.368
H19,1.952,-1.194,3.866